Conformers, computed (gas phase, atoms numbered as in the SMILES, hydrogens last, from a machine-learned potential, ±0.004 eV):

N[C@H]1C[C@H](NOCCO)CCCS1:

conformer: shape | relative energy (eV)
1: H14-N1-C2-C3 -62°; C3-C4-N5-O6 -70°; C4-N5-O6-C7 147°; N5-O6-C7-C8 -76°; O6-C7-C8-O9 -69°; hydrogen bond O9-H···N1 1.99 Å | 0.000
2: H14-N1-C2-C3 56°; C3-C4-N5-O6 -71°; C4-N5-O6-C7 147°; N5-O6-C7-C8 -64°; O6-C7-C8-O9 75° | 0.018
3: H14-N1-C2-C3 -177°; C3-C4-N5-O6 175°; C4-N5-O6-C7 -119°; N5-O6-C7-C8 -179°; O6-C7-C8-O9 63° | 0.030
4: H14-N1-C2-C3 -178°; C3-C4-N5-O6 -61°; C4-N5-O6-C7 -135°; N5-O6-C7-C8 171°; O6-C7-C8-O9 -63° | 0.048
5: H14-N1-C2-C3 -74°; C3-C4-N5-O6 167°; C4-N5-O6-C7 129°; N5-O6-C7-C8 -173°; O6-C7-C8-O9 63° | 0.052

N[C@H]1C[C@@H](NOCCO)CCCS1:

1: H14-N1-C2-C3 -58°; C3-C4-N5-O6 -157°; C4-N5-O6-C7 -152°; N5-O6-C7-C8 65°; O6-C7-C8-O9 -75° | 0.000
2: H14-N1-C2-C3 -178°; C3-C4-N5-O6 56°; C4-N5-O6-C7 126°; N5-O6-C7-C8 57°; O6-C7-C8-O9 -79° | 0.003
3: H14-N1-C2-C3 175°; C3-C4-N5-O6 -159°; C4-N5-O6-C7 -128°; N5-O6-C7-C8 -174°; O6-C7-C8-O9 63° | 0.058
4: H14-N1-C2-C3 -55°; C3-C4-N5-O6 -69°; C4-N5-O6-C7 130°; N5-O6-C7-C8 177°; O6-C7-C8-O9 -63° | 0.077
5: H14-N1-C2-C3 -58°; C3-C4-N5-O6 59°; C4-N5-O6-C7 118°; N5-O6-C7-C8 59°; O6-C7-C8-O9 -79° | 0.079

CCCC(O)(O)c1cccs1:

1: C1-C2-C3-C4 179°; C2-C3-C4-O5 -179°; C3-C4-O5-H19 -175°; C3-C4-O6-H20 -55°; C3-C4-C7-C8 74° | 0.000
2: C1-C2-C3-C4 -178°; C2-C3-C4-O5 -179°; C3-C4-O5-H19 175°; C3-C4-O6-H20 56°; C3-C4-C7-C8 109° | 0.001
3: C1-C2-C3-C4 69°; C2-C3-C4-O5 -67°; C3-C4-O5-H19 -50°; C3-C4-O6-H20 -178°; C3-C4-C7-C8 75° | 0.045
4: C1-C2-C3-C4 -92°; C2-C3-C4-O5 174°; C3-C4-O5-H19 50°; C3-C4-O6-H20 -179°; C3-C4-C7-C8 -96° | 0.051
5: C1-C2-C3-C4 68°; C2-C3-C4-O5 171°; C3-C4-O5-H19 -178°; C3-C4-O6-H20 -51°; C3-C4-C7-C8 -107° | 0.051

CO[C@]1(P(C)C)CCCCCC[C@@H]1C=O:

1: C1-O2-C3-P4 65°; O2-C3-P4-C5 143°; C12-C13-C14-O15 110° | 0.000
2: C1-O2-C3-P4 -68°; O2-C3-P4-C5 -51°; C12-C13-C14-O15 8° | 0.033
3: C1-O2-C3-P4 58°; O2-C3-P4-C5 157°; C12-C13-C14-O15 106° | 0.038
4: C1-O2-C3-P4 107°; O2-C3-P4-C5 50°; C12-C13-C14-O15 49° | 0.052
5: C1-O2-C3-P4 47°; O2-C3-P4-C5 59°; C12-C13-C14-O15 97° | 0.093

CSC[C@](N)(O)[SiH3]:

1: C1-S2-C3-C4 98°; S2-C3-C4-N5 70°; C3-C4-N5-H13 -174°; C3-C4-O6-H15 61° | 0.000
2: C1-S2-C3-C4 -98°; S2-C3-C4-N5 61°; C3-C4-N5-H13 -177°; C3-C4-O6-H15 57° | 0.003
3: C1-S2-C3-C4 153°; S2-C3-C4-N5 65°; C3-C4-N5-H13 -53°; C3-C4-O6-H15 44° | 0.039
4: C1-S2-C3-C4 -84°; S2-C3-C4-N5 69°; C3-C4-N5-H13 62°; C3-C4-O6-H15 50° | 0.055
5: C1-S2-C3-C4 -165°; S2-C3-C4-N5 -179°; C3-C4-N5-H13 -178°; C3-C4-O6-H15 -45° | 0.057

COC(=O)[C@H]1CCC(=O)[C@@H]([N+](=O)[O-])C1:

1: C1-O2-C3-O4 -1°; O2-C3-C5-C6 169°; C8-C10-N11-O12 -90° | 0.000
2: C1-O2-C3-O4 1°; O2-C3-C5-C6 70°; C8-C10-N11-O12 88° | 0.006
3: C1-O2-C3-O4 0°; O2-C3-C5-C6 -89°; C8-C10-N11-O12 -89° | 0.030